Acidities, calculated (gas phase, 298.15 K, from a machine-learned potential, ±2 kJ/mol)

C#Cc1ccc2cccc(O)c2c1:

ion formed	atom	deprotonation enthalpy (kJ/mol)
C#Cc1ccc2cccc([O-])c2c1	O	1414
[C-]#Cc1ccc2cccc(O)c2c1	C	1535

CC(=O)CCC(=O)ON=Cc1ccc(C#N)cc1:

ion formed	atom	deprotonation enthalpy (kJ/mol)
CC(=O)C[CH-]C(=O)ON=Cc1ccc(C#N)cc1	C	1459
CC(=O)[CH-]CC(=O)ON=Cc1ccc(C#N)cc1	C	1461
[CH2-]C(=O)CCC(=O)ON=Cc1ccc(C#N)cc1	C	1478

C=CC(O)CC(=O)CBr:

ion formed	atom	deprotonation enthalpy (kJ/mol)
C=CC(O)[CH-]C(=O)CBr	C	1447
C=CC(O)CC(=O)[CH-]Br	C	1448
C=CC([O-])CC(=O)CBr	O	1485

COc1cc(C(C)(C)C)[nH]n1:

ion formed	atom	deprotonation enthalpy (kJ/mol)
COc1cc(C(C)(C)C)[n-]n1	N	1473

CSC1CCC(OC(C)=O)C1:

ion formed	atom	deprotonation enthalpy (kJ/mol)
[CH2-]C(=O)OC1CCC(SC)C1	C	1533

COC(=O)CN(C=O)CF:

ion formed	atom	deprotonation enthalpy (kJ/mol)
COC(=O)[CH-]N(C=O)CF	C	1494